Computed isomers (isolated molecules, 298.15 K)

C16H17N (±0.012 eV)

isomer	relative enthalpy (eV)
C(=C/C1CCCC1)/c1cccc2ccncc12	0.044
C(=C\C1CCCC1)/c1cccc2ccncc12	0.000

C11H21P (±0.02 eV)

isomer	relative enthalpy (eV)
CP(C)[C@H]1C[C@@H]1/C=C/C(C)(C)C	1.454
CP(C)[C@H]1CC[C@@H]2CC[C@@H]2CC1	1.024
C=CC[C@@H]1CC[C@@H](P(C)C)CC1	0.670
CP(C)C1=CCC[C@H]1C(C)(C)C	0.632
C=C(C)[C@@H]1CC[C@@H](P(C)C)CC1	0.574
CC[P@](C)[C@H]1CC[C@@H]2CCC[C@@H]21	0.203
CP(C)[C@]12CCCC[C@H]1CCC2	0.149
CP(C)[C@H]1CCC[C@H]2CCC[C@@H]21	0.075
CP(C)[C@H]1CC[C@H]2CCCC[C@@H]21	0.031
CP(C)C1C[C@H]2CCCC[C@@H]2C1	0.000

C11H11NO2 (±0.01 eV)

isomer	relative enthalpy (eV)
N#Cc1ccc(/C=C\OCCO)cc1	0.014
N#Cc1ccc(/C=C/OCCO)cc1	0.000

C11H13NO3 (±0.03 eV)

isomer	relative enthalpy (eV)
COC[C@H]1NC(=O)[C@H]1Oc1ccccc1	2.607
COC(=O)COC(=N)Cc1ccccc1	1.389
CC(=O)NCCc1cccc(C(=O)O)c1	0.000

C5H8O3S (±0.008 eV)

isomer	relative enthalpy (eV)
COC(=O)/C=C(/O)CS	0.288
COC(=O)/C=C(\O)CS	0.000

C14H21N5O4Si (±0.04 eV)

isomer	relative enthalpy (eV)
C[Si](C)(C)c1nc2c([nH]1)C[C@H]([N+](=O)[O-])[C@H](COc1cnon1)CC2	5.219
CC(=O)Nc1nc(NC(=O)c2occ(CCO)c2[Si](C)(C)C)n[nH]1	0.000

C13H12O (±0.01 eV)

isomer	relative enthalpy (eV)
C#CCc1cccc(/C=C\C(C)=O)c1	0.186
C#CCc1cccc(/C=C/C(C)=O)c1	0.000

C8H10F2N4O (±0.011 eV)

isomer	relative enthalpy (eV)
O=C([C@H]1CNN[C@H]1C(F)F)n1ccnc1	0.195
O=C([C@H]1CNN[C@@H]1C(F)F)n1ccnc1	0.000